Enthalpies of isomers (computed, isolated molecules, 298.15 K)

C15H18F2N6O (±1.4 kJ/mol):

| isomer | relative enthalpy (kJ/mol) |
| --- | --- |
| FC(F)[C@@H]1CCC[C@@H]2CN(/C=N/c3cn[nH]n3)c3ocnc3[C@@H]2C1 | 0.0 |
| FC(F)[C@@H]1CCC[C@H]2CN(/C=N/c3cn[nH]n3)c3ocnc3[C@H]2C1 | 1.8 |
| FC(F)[C@@H]1CCC[C@@H]2CN(/C=N/c3cn[nH]n3)c3ocnc3[C@H]2C1 | 3.4 |
| FC(F)[C@@H]1CCC[C@@H]2CN(/C=N\c3cn[nH]n3)c3ocnc3[C@@H]2C1 | 27.8 |

C9H13NO3 (±2 kJ/mol):

| isomer | relative enthalpy (kJ/mol) |
| --- | --- |
| CC(C)(C)c1oc(N)cc1C(=O)O | 0.0 |
| C=C(C)[C@@H]1COC(=O)[C@@H]1NC(C)=O | 6.9 |
| OCCC(O)(O)Cc1ccncc1 | 27.3 |
| CCOc1nccc(O)c1CCO | 37.2 |
| OCCCC(O)(O)c1ccncc1 | 39.5 |
| CC(=O)C/C=N\C(=O)CCC(C)=O | 53.3 |
| CC(=O)CC[C@@](N)(O)c1ccco1 | 80.0 |
| COC(=O)[C@@H]1C[C@H]1/C=C\NC(C)=O | 85.2 |

C11H8N4 (±3 kJ/mol):

| isomer | relative enthalpy (kJ/mol) |
| --- | --- |
| N#CCc1nccc(-c2ccncc2)n1 | 0.0 |
| N#Cc1ccc(CC(N)(C#N)C#N)cc1 | 63.2 |

C8H9F (±0.8 kJ/mol):

| isomer | relative enthalpy (kJ/mol) |
| --- | --- |
| FC[C@H]1[C@@H]2C=CC=C[C@@H]21 | 0.0 |
| FC[C@@H]1[C@@H]2C=CC=C[C@@H]21 | 4.1 |